# Reaction enthalpies from bond strengths (computed, gas phase, 298.15 K, bond dissociation enthalpies in kcal/mol, machine-learned potential, ±0.5 kcal/mol)

N#CC1CCCN1 + hydrogen chloride (Cl) → N#CC1NCCC1Cl + hydrogen ([H][H]); broken C-H in N#CC1CCCN1 98.8, Cl-H in hydrogen chloride (Cl) 103.0; formed C-Cl in N#CC1NCCC1Cl 81.5, H-H in hydrogen ([H][H]) 104.1; ΔH 201.8 - 185.6 = 16.2 kcal/mol